Electron affinities of radicals, calculated (isolated molecules, 298.15 K, ±2 kJ/mol)

radical	anion	electron affinity (kJ/mol)
C=CCC[C](F)C=O	C=CCC[C-](F)C=O	167
[CH2]C(=O)NCC#CCCl	[CH2-]C(=O)NCC#CCCl	174
CC(=O)[N]CC#CCCl	CC(=O)[N-]CC#CCCl	293
[CH2]C(=O)Nc1coc(C#N)n1	[CH2-]C(=O)Nc1coc(C#N)n1	225
CC(=O)[N]c1coc(C#N)n1	CC(=O)[N-]c1coc(C#N)n1	326
CC(C)[CH]C=O	CC(C)[CH-]C=O	171